Computed enthalpies of isomers (gas phase, 298.15 K)

**C5H8BrNO (±1.5 kJ/mol)**

| isomer | ΔH relative to the lowest isomer listed (kJ/mol) |
| --- | --- |
| NC(=O)C/C=C/CBr | 0.0 |
| O=C1CCCCN1Br | 54.9 |
| NCC(=O)/C=C/CBr | 77.8 |
| C=C[C@@H](Br)OC(C)=N | 87.4 |
| C=C[C@@H](O)N/C=C\Br | 136.1 |
| C=C[C@@H](N)O/C=C\Br | 163.8 |

**C6H12O (±0.7 kJ/mol)**

| isomer | ΔH relative to the lowest isomer listed (kJ/mol) |
| --- | --- |
| C/C=C/OCCC | 0.0 |
| C/C=C\OCCC | 3.7 |

**C4H4BrNO3 (±0.8 kJ/mol)**

| isomer | ΔH relative to the lowest isomer listed (kJ/mol) |
| --- | --- |
| O=C(O)[C@H]1NC(=O)[C@@H]1Br | 0.0 |
| O=C1N[C@@H](C(=O)O)[C@H]1Br | 1.5 |

**C8H14OS (±0.8 kJ/mol)**

| isomer | ΔH relative to the lowest isomer listed (kJ/mol) |
| --- | --- |
| CC[C@@H]1C[C@H](S)CCC1=O | 0.0 |
| CC[C@@H]1C[C@@H](S)CCC1=O | 2.0 |